Distorted molecules: calculated positions (Å), displacements from the relaxed shape (Å), forces (kcal/mol/Å, ±0.2) and work on the way back, half of force times distance (kcal/mol); atoms in the order of the SMILES, hydrogens last

## C=C[C@H](Cl)N=C=O

atom x y z dx dy dz Fx Fy Fz work
C1 0.133 1.681 -0.470 0.096 0.086 -0.001 -27.6 -131.3 -19.8 7.0
C2 -0.141 0.404 -1.148 0.032 -0.014 -0.098 129.2 80.9 270.1 11.7
C3 0.246 -1.004 -0.397 0.086 -0.103 0.032 -113.4 110.9 17.0 10.3
Cl4 -1.462 -1.831 -0.423 -0.123 0.083 -0.016 30.9 1.5 5.6 1.9
N5 0.812 -0.863 0.873 0.079 -0.064 0.002 -11.2 -4.8 32.6 0.3
C6 0.249 -0.734 1.965 0.027 0.021 -0.003 -2.1 -3.8 -12.6 0.0
O7 -0.204 -0.628 3.043 -0.069 0.090 -0.032 16.8 -2.0 -27.3 0.2
H8 -0.257 2.483 -1.070 -0.036 -0.028 -0.092 6.9 19.4 14.7 1.1
H9 0.449 1.623 0.668 -0.024 -0.047 0.152 -11.1 14.9 -66.1 5.2
H10 -0.605 0.258 -1.948 0.000 -0.092 0.091 -83.3 -17.7 -161.0 6.5
H11 0.771 -1.382 -1.142 -0.078 0.075 -0.084 64.9 -68.1 -53.2 2.9

Sum of the work: 47.1 kcal/mol. Energy above the relaxed shape: 49.4 kcal/mol

## CC(=O)CC(=N)C(=O)O

atom x y z dx dy dz Fx Fy Fz work
C1 -1.375 2.010 0.313 0.090 0.060 0.095 -91.1 97.3 -314.9 16.1
C2 -0.423 1.268 -0.545 0.007 0.137 -0.055 -48.7 -67.2 72.5 6.8
O3 0.531 1.719 -1.041 -0.012 0.115 -0.013 48.3 18.2 -43.4 -1.0
C4 -0.634 -0.381 -0.469 0.017 0.003 0.054 41.7 89.6 -168.7 4.1
C5 0.635 -0.986 -0.280 0.002 0.106 -0.044 116.0 -103.0 -10.0 5.1
N6 1.302 -1.904 -1.043 -0.027 -0.075 -0.041 -60.9 77.4 29.7 2.7
C7 1.274 -0.857 1.118 0.087 0.020 -0.039 -95.8 91.3 77.9 4.8
O8 0.565 -0.131 2.050 -0.050 0.062 0.085 104.2 -97.2 -115.5 10.5
O9 2.455 -1.422 1.299 0.123 0.082 -0.098 -84.1 208.7 241.7 8.5
H10 -1.391 3.098 0.032 -0.124 0.090 -0.048 10.9 -22.7 21.7 2.2
H11 -1.322 1.750 1.156 0.111 0.055 -0.121 31.6 -72.2 284.1 17.4
H12 -2.443 1.678 0.019 0.017 -0.019 0.171 32.9 6.4 4.7 -0.6
H13 -1.177 -0.838 0.195 0.224 -0.165 -0.017 -92.1 -32.6 90.3 8.4
H14 -1.013 -0.646 -1.562 -0.002 0.001 -0.043 13.5 8.8 50.0 1.1
H15 0.765 -1.920 -1.934 -0.154 0.001 -0.005 13.0 -8.0 11.8 1.0
H16 2.621 -1.954 0.706 0.057 0.010 0.135 60.8 -194.8 -232.0 14.9

Sum of the work: 101.9 kcal/mol. Energy above the relaxed shape: 100.7 kcal/mol

## C=C(C)[C@H](O)CC(C)=O

atom x y z dx dy dz Fx Fy Fz work
C1 -0.272 2.018 2.045 0.053 0.130 -0.012 227.4 -139.6 -213.0 1.8
C2 -0.596 1.362 0.806 0.037 -0.099 -0.026 -30.4 87.1 26.4 5.2
C3 -2.076 1.776 0.089 -0.079 0.153 -0.144 62.4 -266.6 172.6 35.3
C4 0.345 0.638 -0.128 -0.060 -0.136 -0.114 111.6 400.0 101.8 36.4
O5 0.265 1.312 -1.302 -0.111 -0.043 0.007 97.1 -18.4 -111.7 5.4
C6 0.232 -0.576 -0.122 0.082 0.153 -0.022 -85.2 -463.8 56.6 39.6
C7 1.370 -1.470 -0.850 0.167 -0.010 0.051 -427.0 -217.6 376.3 25.0
C8 1.243 -2.858 -0.808 0.120 0.105 0.105 -28.8 -33.0 -191.7 13.5
O9 1.976 -0.911 -1.452 -0.092 -0.045 0.060 434.8 346.1 -402.5 39.9
H10 -1.042 2.152 2.464 0.023 -0.204 -0.227 -232.4 71.1 154.5 27.5
H11 0.703 1.723 2.510 0.027 -0.057 0.057 -24.9 16.3 -5.9 1.0
H12 -2.619 2.105 0.843 0.036 -0.050 -0.074 -58.4 52.7 68.7 4.9
H13 -1.954 2.237 -0.683 -0.021 0.062 0.020 27.7 123.1 -197.7 -1.5
H14 -2.532 0.666 -0.073 -0.083 0.010 -0.078 18.5 59.0 -6.7 0.2
H15 1.486 0.917 0.440 0.100 -0.012 -0.003 -54.3 -12.6 -31.2 2.6
H16 1.190 0.951 -1.858 0.082 0.001 -0.071 -94.5 36.1 49.3 5.6
H17 -0.725 -0.925 -0.645 0.093 -0.005 -0.074 19.8 6.5 11.8 -0.5
H18 0.068 -0.986 1.015 -0.035 0.182 0.114 9.9 17.8 -58.2 1.9
H19 0.262 -3.197 -1.290 0.117 0.081 -0.015 17.1 26.1 6.5 -2.0
H20 1.111 -3.296 0.000 -0.120 0.052 -0.100 -4.7 -87.3 180.3 11.0
H21 1.917 -3.323 -1.523 0.014 0.046 0.026 14.3 -3.1 13.8 -0.2

Sum of the work: 252.4 kcal/mol. Energy above the relaxed shape: 238.3 kcal/mol